Distorted molecules, computed positions (Å), relaxed positions (Å), forces (kcal/mol/Å, ±0.2) and work on the way back, half of force times distance (kcal/mol). Atoms in the order of the SMILES, hydrogens last

**NCCOC(=O)OCCCl**

20
positions, relaxed positions, forces, work
N -2.966 -1.109 -1.124 -2.998 -1.212 -0.973 -8.7 -143.9 62.6 12.3
C -2.670 0.097 -1.727 -2.594 -0.002 -1.679 159.7 -161.0 -59.2 12.6
C -1.603 0.522 -0.876 -1.596 0.763 -0.851 -2.0 258.8 58.5 31.9
O -0.361 -0.041 -0.812 -0.429 -0.078 -0.747 -11.5 -33.3 -16.2 0.5
C 0.512 0.532 -0.007 0.560 0.441 -0.031 74.9 -160.2 -49.5 9.7
O 0.517 1.486 0.618 0.563 1.523 0.497 -16.0 101.0 52.7 -1.7
O 1.583 -0.450 -0.022 1.558 -0.448 -0.001 -7.9 56.2 25.6 0.4
C 2.818 0.066 0.861 2.722 -0.017 0.718 -63.4 -76.7 -91.9 12.8
C 2.433 -0.219 2.216 2.522 -0.235 2.201 69.5 28.3 43.9 2.5
Cl 4.106 0.311 2.995 4.038 0.170 3.042 -15.7 -13.9 4.0 1.6
H -2.132 -1.838 -0.957 -2.206 -1.835 -0.888 -52.7 62.7 -17.7 1.4
H -3.729 -1.695 -1.425 -3.707 -1.705 -1.497 -3.2 8.3 -9.8 0.3
H -2.221 -0.198 -2.752 -2.163 -0.184 -2.669 -8.8 29.9 18.0 0.7
H -3.416 0.664 -1.897 -3.470 0.633 -1.811 -115.3 100.1 -9.1 1.2
H -1.445 1.710 -1.289 -1.313 1.703 -1.321 4.4 -58.1 14.0 0.3
H -1.971 0.980 0.192 -1.981 0.955 0.148 15.0 -49.9 -47.8 1.6
H 2.879 1.050 0.482 2.923 1.030 0.509 20.2 22.2 9.9 0.4
H 3.534 -0.717 0.489 3.532 -0.637 0.346 -5.2 33.6 10.1 0.6
H 1.831 0.427 2.773 1.744 0.412 2.592 -32.4 22.7 2.0 1.1
H 2.273 -1.227 2.474 2.294 -1.275 2.415 -0.8 -26.6 -0.1 0.6

Sum of the work: 90.8 kcal/mol. Energy above the relaxed shape: 95.0 kcal/mol

**C=C[C@@H](O)C(F)F**

13
positions, relaxed positions, forces, work
C 0.383 1.892 0.833 0.318 1.929 0.711 24.1 139.8 -83.6 6.9
C 0.507 1.005 -0.063 0.504 0.989 -0.211 46.3 -47.3 -187.7 14.2
C 0.413 -0.440 0.050 0.347 -0.475 0.055 -4.9 -66.9 87.0 1.5
O -0.126 -0.694 1.404 -0.018 -0.684 1.398 73.8 326.1 -35.7 5.7
C -0.664 -1.035 -0.721 -0.724 -1.066 -0.844 -32.1 -45.9 -130.7 9.7
F -0.916 -2.435 -0.680 -0.829 -2.401 -0.583 19.4 43.6 37.2 3.4
F -0.321 -0.950 -2.096 -0.362 -0.941 -2.144 8.2 11.2 14.6 -0.5
H -0.070 1.641 1.643 0.045 1.670 1.723 -46.3 -26.8 129.8 2.1
H 0.427 2.989 0.470 0.447 2.972 0.465 0.7 -44.8 25.2 0.3
H 0.721 1.204 -1.293 0.784 1.247 -1.223 -5.5 2.2 83.2 2.8
H 1.337 -1.088 -0.119 1.279 -0.996 -0.191 -17.5 30.5 3.8 1.8
H -0.256 -1.483 1.468 -0.088 -1.632 1.541 -52.7 -329.0 31.9 21.2
H -1.615 -0.552 -0.747 -1.703 -0.613 -0.698 -13.5 7.3 25.1 1.0

Sum of the work: 70.3 kcal/mol. Energy above the relaxed shape: 69.0 kcal/mol